Bond strengths, calculated (gas phase, 298.15 K, some bonds left out, ±2 kJ/mol):

**Oc1cccc2cc(Cc3ccccc3)[nH]c12**

bond	radicals formed	bond dissociation enthalpy (kJ/mol)
C-H	Oc1cccc2[c]c(Cc3ccccc3)[nH]c12 + [H]	501.5
C-H	Oc1cc[c]c2cc(Cc3ccccc3)[nH]c12 + [H]	476.6
C-H	Oc1[c]ccc2cc(Cc3ccccc3)[nH]c12 + [H]	476.0
C-H	Oc1c[c]cc2cc(Cc3ccccc3)[nH]c12 + [H]	472.5
C-H	Oc1cccc2cc(Cc3cc[c]cc3)[nH]c12 + [H]	472.4
C-H	Oc1cccc2cc(Cc3[c]cccc3)[nH]c12 + [H]	471.3
C-H	Oc1cccc2cc(Cc3c[c]ccc3)[nH]c12 + [H]	470.9
C-O	[OH] + [c]1cccc2cc(Cc3ccccc3)[nH]c12	468.2
C-C	Oc1cccc2c[c][nH]c12 + [CH2]c1ccccc1	415.3
C-C	[CH2]c1cc2cccc(O)c2[nH]1 + [c]1ccccc1	371.0
N-H	Oc1cccc2c1[N]C(Cc1ccccc1)=C2 + [H]	365.7
C-H	Oc1cccc2cc([CH]c3ccccc3)[nH]c12 + [H]	335.4
O-H	[O]c1cccc2cc(Cc3ccccc3)[nH]c12 + [H]	334.5

**Oc1cccc2cc(Cl)[nH]c12**

bond	radicals formed	bond dissociation enthalpy (kJ/mol)
C-H	Oc1cccc2[c]c(Cl)[nH]c12 + [H]	507.3
C-H	Oc1cc[c]c2cc(Cl)[nH]c12 + [H]	478.1
C-H	Oc1[c]ccc2cc(Cl)[nH]c12 + [H]	476.7
C-H	Oc1c[c]cc2cc(Cl)[nH]c12 + [H]	473.1
C-O	[OH] + Clc1cc2ccc[c]c2[nH]1	469.6
C-Cl	Oc1cccc2c[c][nH]c12 + [Cl]	424.9
N-H	Oc1cccc2c1[N]C(Cl)=C2 + [H]	358.1
O-H	[O]c1cccc2cc(Cl)[nH]c12 + [H]	338.0

**Sc1cc2cccc(C3CC3)c2[nH]1**

bond	radicals formed	bond dissociation enthalpy (kJ/mol)
C-H	Sc1[c]c2cccc(C3CC3)c2[nH]1 + [H]	503.2
C-H	Sc1cc2[c]ccc(C3CC3)c2[nH]1 + [H]	474.3
C-H	Sc1cc2cc[c]c(C3CC3)c2[nH]1 + [H]	473.6
C-H	Sc1cc2c[c]cc(C3CC3)c2[nH]1 + [H]	472.6
C-H	Sc1cc2cccc(C3[CH]C3)c2[nH]1 + [H]	456.8
C-H	Sc1cc2cccc([C]3CC3)c2[nH]1 + [H]	401.9
C-S	[SH] + [c]1cc2cccc(C3CC3)c2[nH]1	396.5
N-H	SC1=Cc2cccc(C3CC3)c2[N]1 + [H]	369.3
S-H	[S]c1cc2cccc(C3CC3)c2[nH]1 + [H]	300.3

**Sc1cc2cccc(S)c2[nH]1**

bond	radicals formed	bond dissociation enthalpy (kJ/mol)
C-H	Sc1[c]c2cccc(S)c2[nH]1 + [H]	503.4
C-H	Sc1cc2cc[c]c(S)c2[nH]1 + [H]	476.5
C-H	Sc1cc2[c]ccc(S)c2[nH]1 + [H]	474.4
C-H	Sc1cc2c[c]cc(S)c2[nH]1 + [H]	473.3
C-S	[SH] + Sc1cccc2c[c][nH]c12	396.1
N-H	SC1=Cc2cccc(S)c2[N]1 + [H]	375.9
S-H	[S]c1cccc2cc(S)[nH]c12 + [H]	320.3
S-H	[S]c1cc2cccc(S)c2[nH]1 + [H]	303.9

**Sc1cccc2cc(Br)[nH]c12**

bond	radicals formed	bond dissociation enthalpy (kJ/mol)
C-H	Sc1cccc2[c]c(Br)[nH]c12 + [H]	505.9
C-H	Sc1[c]ccc2cc(Br)[nH]c12 + [H]	477.0
C-H	Sc1cc[c]c2cc(Br)[nH]c12 + [H]	474.9
C-H	Sc1c[c]cc2cc(Br)[nH]c12 + [H]	473.3
C-S	[SH] + Brc1cc2ccc[c]c2[nH]1	377.8
N-H	Sc1cccc2c1[N]C(Br)=C2 + [H]	369.6
C-Br	Sc1cccc2c[c][nH]c12 + [Br]	362.6
S-H	[S]c1cccc2cc(Br)[nH]c12 + [H]	321.0